# Bond lengths and angles, computed (isolated molecules, atoms numbered as in the SMILES, hydrogens last)

## N#C/C=C/C=C/C=C\c1ccc(N)cc1

bond	length (Å)
N1#C2	1.160
C2-C3	1.425
C3=C4	1.348
C4-C5	1.439
C5=C6	1.351
C6-C7	1.443
C7=C8	1.350
C8-C9	1.464
C9:C10	1.399
C10:C11	1.386
C11:C12	1.397
C12-N13	1.392
C12:C14	1.397
C14:C15	1.385
C15:C9	1.399
C3-H16	1.081
C4-H17	1.084
C5-H18	1.085
C6-H19	1.084
C7-H20	1.084
C8-H21	1.084
C10-H22	1.081
C11-H23	1.082
N13-H24	1.006
N13-H25	1.006
C14-H26	1.082
C15-H27	1.082

angle	value (degrees)
N1-C2-C3	179.3
C2-C3-C4	121.9
C3-C4-C5	123.5
C4-C5-C6	122.4
C5-C6-C7	123.4
C6-C7-C8	126.2
C7-C8-C9	127.6
C8-C9-C10	123.1
C8-C9-C15	119.4
C10-C9-C15	117.4
C9-C10-C11	121.3
C10-C11-C12	120.7
C11-C12-N13	120.7
C11-C12-C14	118.5

## N#C/C=C/C=C\C=C/c1ccc(N)cc1

bond	length (Å)
N1#C2	1.159
C2-C3	1.425
C3=C4	1.348
C4-C5	1.442
C5=C6	1.354
C6-C7	1.446
C7=C8	1.351
C8-C9	1.464
C9:C10	1.400
C10:C11	1.385
C11:C12	1.397
C12-N13	1.392
C12:C14	1.397
C14:C15	1.386
C15:C9	1.399
C3-H16	1.081
C4-H17	1.082
C5-H18	1.083
C6-H19	1.082
C7-H20	1.082
C8-H21	1.084
C10-H22	1.082
C11-H23	1.082
N13-H24	1.006
N13-H25	1.006
C14-H26	1.082
C15-H27	1.081

angle	value (degrees)
N1-C2-C3	179.3
C2-C3-C4	121.9
C3-C4-C5	122.7
C4-C5-C6	125.3
C5-C6-C7	125.9
C6-C7-C8	125.7
C7-C8-C9	128.1
C8-C9-C10	119.1
C8-C9-C15	123.4
C10-C9-C15	117.5
C9-C10-C11	121.6
C10-C11-C12	120.4
C11-C12-N13	120.6
C11-C12-C14	118.5

## N#C/C=C/C=C\C=C\c1ccc(N)cc1

bond	length (Å)
N1#C2	1.159
C2-C3	1.425
C3=C4	1.348
C4-C5	1.441
C5=C6	1.354
C6-C7	1.441
C7=C8	1.349
C8-C9	1.456
C9:C10	1.398
C10:C11	1.386
C11:C12	1.395
C12-N13	1.391
C12:C14	1.400
C14:C15	1.382
C15:C9	1.402
C3-H16	1.081
C4-H17	1.082
C5-H18	1.083
C6-H19	1.084
C7-H20	1.082
C8-H21	1.086
C10-H22	1.083
C11-H23	1.082
N13-H24	1.006
N13-H25	1.006
C14-H26	1.082
C15-H27	1.081

angle	value (degrees)
N1-C2-C3	179.4
C2-C3-C4	121.8
C3-C4-C5	122.8
C4-C5-C6	125.2
C5-C6-C7	126.8
C6-C7-C8	121.7
C7-C8-C9	127.2
C8-C9-C10	119.2
C8-C9-C15	123.4
C10-C9-C15	117.4
C9-C10-C11	121.7
C10-C11-C12	120.3
C11-C12-N13	120.9
C11-C12-C14	118.5

## C[Si](C)(C)c1nccnc1F

bond	length (Å)
C1-Si2	1.858
Si2-C3	1.864
Si2-C4	1.864
Si2-C5	1.896
C5:N6	1.342
N6:C7	1.338
C7:C8	1.384
C8:N9	1.340
N9:C10	1.304
C10-F11	1.337
C10:C5	1.402
C1-H12	1.091
C1-H13	1.090
C1-H14	1.090
C3-H15	1.091
C3-H16	1.090
C3-H17	1.091
C4-H18	1.091
C4-H19	1.091
C4-H20	1.090
C7-H21	1.081
C8-H22	1.081

angle	value (degrees)
C1-Si2-C3	111.4
C1-Si2-C4	111.4
C1-Si2-C5	106.8
C3-Si2-C4	110.5
C3-Si2-C5	108.2
C4-Si2-C5	108.3
Si2-C5-N6	119.0
Si2-C5-C10	123.5
N6-C5-C10	117.4
C5-N6-C7	117.8
N6-C7-C8	122.1
C7-C8-N9	121.6
C8-N9-C10	114.8
N9-C10-F11	115.9